Calculated enthalpies of homolysis (isolated molecules, 298.15 K, ±0.5 kcal/mol)

C=CN1CCOC(NC(C)=O)C1:

bond,radicals formed,enthalpy of homolysis (kcal/mol)
C-C,C=CN1CCOC(N[C]=O)C1 + [CH3],89.0
C-H,C=CN1[CH]C(NC(C)=O)OCC1 + [H],91.4
C-H,C=CN1[CH]COC(NC(C)=O)C1 + [H],92.4
C-H,C=CN1CCO[C](NC(C)=O)C1 + [H],94.7
C-N,C=CN1CCOC([NH])C1 + C[C]=O,95.3
C-H,C=CN1C[CH]OC(NC(C)=O)C1 + [H],96.2
C-N,[CH]=C + CC(=O)NC1C[N]CCO1,96.8
C-N,C=CN1C[CH]OCC1 + CC([NH])=O,96.9
C-H,[CH2]C(=O)NC1CN(C=C)CCO1 + [H],98.5
C-H,C=[C]N1CCOC(NC(C)=O)C1 + [H],108.0
N-H,C=CN1CCOC([N]C(C)=O)C1 + [H],110.3
C-H,[CH]=CN1CCOC(NC(C)=O)C1 + [H],112.4

C=CN1CCOC(OC)C1:

bond,radicals formed,enthalpy of homolysis (kcal/mol)
C-O,C=CN1CCOC([O])C1 + [CH3],84.4
C-O,C=CN1C[CH]OCC1 + C[O],90.2
C-H,C=CN1[CH]C(OC)OCC1 + [H],91.1
C-H,C=CN1[CH]COC(OC)C1 + [H],91.8
C-H,C=CN1CCO[C](OC)C1 + [H],95.4
C-N,[CH]=C + COC1C[N]CCO1,96.4
C-H,C=CN1C[CH]OC(OC)C1 + [H],97.5
C-H,[CH2]OC1CN(C=C)CCO1 + [H],98.0
C-H,C=[C]N1CCOC(OC)C1 + [H],107.4
C-H,[CH]=CN1CCOC(OC)C1 + [H],112.5

C=CN1CCOC(S(C)(=O)=O)C1:

bond,radicals formed,enthalpy of homolysis (kcal/mol)
C-S,C=CN1C[CH]OCC1 + C[S](=O)=O,66.9
C-S,C=CN1CCOC([S](=O)=O)C1 + [CH3],73.0
C-H,C=CN1[CH]C(S(C)(=O)=O)OCC1 + [H],88.4
C-H,C=CN1[CH]COC(S(C)(=O)=O)C1 + [H],92.0
C-H,C=CN1CCO[C](S(C)(=O)=O)C1 + [H],95.1
C-N,[CH]=C + CS(=O)(=O)C1C[N]CCO1,96.7
C-H,C=CN1C[CH]OC(S(C)(=O)=O)C1 + [H],97.9
C-H,[CH2]S(=O)(=O)C1CN(C=C)CCO1 + [H],104.8
C-H,C=[C]N1CCOC(S(C)(=O)=O)C1 + [H],107.9
C-H,[CH]=CN1CCOC(S(C)(=O)=O)C1 + [H],112.4

C=CN1CCOC([N+](=O)[O-])C1:

bond,radicals formed,enthalpy of homolysis (kcal/mol)
C-N,C=CN1C[CH]OCC1 + O=[N+][O-],59.7
C-H,C=CN1[CH]C([N+](=O)[O-])OCC1 + [H],89.7
C-H,C=CN1CCO[C]([N+](=O)[O-])C1 + [H],93.0
C-H,C=CN1[CH]COC([N+](=O)[O-])C1 + [H],93.2
C-N,[CH]=C + O=[N+]([O-])C1C[N]CCO1,97.4
C-H,C=CN1C[CH]OC([N+](=O)[O-])C1 + [H],99.2
C-H,C=[C]N1CCOC([N+](=O)[O-])C1 + [H],108.4
C-H,[CH]=CN1CCOC([N+](=O)[O-])C1 + [H],112.4